Conformers of NC(=O)CCC(=O)O (calculated, isolated molecules, atoms numbered as in the SMILES, hydrogens last, from a machine-learned potential, ±0.1 kcal/mol):

conformer: shape, ΔE (kcal/mol)
1: H9-N1-C2-O3 -9°; N1-C2-C4-C5 -90°; C2-C4-C5-C6 77°; C4-C5-C6-O7 5°; C5-C6-O8-H15 -179°; hydrogen bond N1-H···O7 2.16 Å, 0.00
2: H9-N1-C2-O3 11°; N1-C2-C4-C5 150°; C2-C4-C5-C6 -68°; C4-C5-C6-O7 -6°; C5-C6-O8-H15 -180°, 0.17
3: H9-N1-C2-O3 -4°; N1-C2-C4-C5 160°; C2-C4-C5-C6 82°; C4-C5-C6-O7 116°; C5-C6-O8-H15 2°; hydrogen bond O8-H···O3 1.74 Å, 1.05
4: H9-N1-C2-O3 2°; N1-C2-C4-C5 -180°; C2-C4-C5-C6 180°; C4-C5-C6-O7 2°; C5-C6-O8-H15 -180°, 1.22